# Enthalpies of homolysis, calculated (gas phase, 298.15 K, ±1.9 kJ/mol)

## CCC1CN1

bond,radicals formed,enthalpy of homolysis (kJ/mol)
C-C,[CH3] (methyl radical) + [CH2]C1CN1,363.4
C-C,[CH2]C (ethyl radical) + [CH]1CN1,401.5
C-H,[CH2]CC1CN1 + [H] (hydrogen atom),425.0
C-H,C[CH]C1CN1 + [H] (hydrogen atom),406.3
C-H,CC[C]1CN1 + [H] (hydrogen atom),433.7
C-H,CCC1[CH]N1 + [H] (hydrogen atom),438.2
N-H,CCC1C[N]1 + [H] (hydrogen atom),395.1

## O=C(O)N1CCCOC1

bond,radicals formed,enthalpy of homolysis (kJ/mol)
C-O,O=[C]N1CCCOC1 + [OH] (hydroxyl radical),452.3
C-N,O=[C]O + C1C[N]COC1,412.7
O-H,[O]C(=O)N1CCCOC1 + [H] (hydrogen atom),454.8
C-H,O=C(O)N1[CH]CCOC1 + [H] (hydrogen atom),396.5
C-H,O=C(O)N1C[CH]COC1 + [H] (hydrogen atom),425.7
C-H,O=C(O)N1CC[CH]OC1 + [H] (hydrogen atom),404.0
C-H,O=C(O)N1[CH]OCCC1 + [H] (hydrogen atom),395.3

## COCC(=O)OCO

bond,radicals formed,enthalpy of homolysis (kJ/mol)
C-O,[CH3] (methyl radical) + [O]CC(=O)OCO,356.8
C-O,C[O] (methoxy radical) + [CH2]C(=O)OCO,330.9
C-C,[CH2]OC + O=[C]OCO,370.5
C-O,COC[C]=O + [O]CO,410.1
C-O,COCC([O])=O + [CH2]O,393.1
C-O,[CH2]OC(=O)COC + [OH] (hydroxyl radical),421.3
C-H,[CH2]OCC(=O)OCO + [H] (hydrogen atom),407.4
C-H,CO[CH]C(=O)OCO + [H] (hydrogen atom),365.3
C-H,COCC(=O)O[CH]O + [H] (hydrogen atom),411.1
O-H,COCC(=O)OC[O] + [H] (hydrogen atom),449.1